Computed electron affinities of radicals (isolated molecules, 298.15 K, from a machine-learned potential, ±2 kJ/mol)

radical,anion,electron affinity (kJ/mol)
[CH2]C(=O)c1cnccc1SC,[CH2-]C(=O)c1cnccc1SC,230
CSc1ccncc1C([NH])=O,CSc1ccncc1C([NH-])=O,315